Relaxed molecules: calculated positions (Å); atoms in no particular order

H1: at (-2.282, -1.483, -1.685)
C2: at (-0.052, 2.150, 1.183)
H3: at (1.337, -2.904, 0.193)
H4: at (-1.136, 2.079, 1.104)
H5: at (1.697, 1.694, 0.004)
H6: at (0.261, 1.589, 2.063)
C7: at (0.612, 1.619, -0.083)
C8: at (0.625, -2.131, -0.055)
H9: at (1.862, -0.542, 0.710)
C10: at (0.807, -0.760, 0.535)
C11: at (-0.458, -2.381, -0.809)
C12: at (-1.356, -1.301, -1.165)
C13: at (-0.923, -0.034, -0.973)
H14: at (-1.471, 0.822, -1.343)
H15: at (-0.639, -3.373, -1.198)
H16: at (0.214, 3.195, 1.338)
H17: at (0.318, 2.226, -0.940)
N18: at (0.291, 0.239, -0.390)
H19: at (0.295, -0.697, 1.512)

SMILES: CCN1C=CC=CC1


H1: at (-1.927, -1.774, 0.016)
F2: at (2.959, 0.710, 0.029)
F3: at (1.178, 1.854, -0.371)
H4: at (-1.157, 1.433, -0.896)
C5: at (-1.236, 0.356, -1.005)
C6: at (1.663, 0.828, 0.340)
H7: at (1.226, -0.791, -0.945)
C8: at (-0.579, -0.414, 0.148)
C9: at (0.943, -0.462, 0.051)
O10: at (-0.969, -1.752, 0.116)
O11: at (-1.050, 0.249, 1.285)
F12: at (1.602, 1.173, 1.629)
F13: at (-2.550, 0.016, -1.040)
H14: at (-0.706, -0.197, 2.064)
H15: at (1.301, -1.204, 0.764)
F16: at (-0.694, -0.021, -2.184)

SMILES: OC(O)(CC(F)(F)F)C(F)F


C1: at (-1.994, 0.236, -0.781)
H2: at (3.840, -1.338, 2.412)
H3: at (3.687, 0.236, 3.193)
H4: at (4.138, 0.137, 1.493)
O5: at (0.193, -0.641, -1.093)
H6: at (-2.420, -0.758, -0.633)
C7: at (2.106, -0.258, 1.892)
H8: at (-0.930, -1.136, 1.308)
H9: at (-2.571, 0.943, -0.179)
H10: at (-1.019, 0.556, 1.799)
O11: at (-1.681, -0.398, -3.127)
C12: at (-2.122, 0.617, -2.249)
H13: at (1.075, -0.703, -0.713)
C14: at (-0.465, -0.156, 1.186)
H15: at (-1.578, 1.552, -2.430)
C16: at (-0.563, 0.254, -0.282)
H17: at (-3.169, 0.795, -2.491)
H18: at (-0.157, 1.266, -0.390)
C19: at (3.517, -0.309, 2.267)
H20: at (-0.822, -0.687, -2.801)
C21: at (0.932, -0.212, 1.618)

SMILES: CC#CC[C@@H](O)CCO


H1: at (-3.089, -1.287, 0.691)
H2: at (-1.171, -0.551, 2.048)
H3: at (2.497, -1.386, -1.123)
H4: at (1.904, -0.825, 1.554)
H5: at (-0.908, 1.727, 1.005)
H6: at (1.007, -1.868, -0.361)
C7: at (1.111, 1.014, 0.687)
H8: at (0.246, 2.087, -1.098)
C9: at (-0.384, 0.848, 0.643)
C10: at (1.997, -0.214, 0.656)
C11: at (0.826, -0.032, -1.517)
C12: at (-1.130, -0.424, 0.963)
H13: at (1.475, 0.369, -2.297)
C14: at (-2.553, -0.377, 0.430)
H15: at (-2.032, 0.441, -1.242)
H16: at (3.036, 0.114, 0.599)
O17: at (-2.596, -0.293, -0.986)
H18: at (-0.005, -0.533, -2.012)
H19: at (-0.633, -1.300, 0.554)
C20: at (1.615, -1.003, -0.613)
C21: at (0.387, 1.120, -0.633)
H22: at (-3.088, 0.468, 0.877)
H23: at (1.492, 1.900, 1.174)

SMILES: OCC[C@H]1[C@H]2CCC[C@@H]12


N1: at (-2.714, 3.324, -3.615)
F2: at (0.673, -2.027, 3.331)
C3: at (1.080, -0.353, 1.742)
C4: at (0.410, -1.139, 0.602)
F5: at (2.165, -0.499, 3.804)
H6: at (-3.172, 1.538, -0.670)
C7: at (1.661, -1.255, 2.799)
H8: at (0.337, 0.286, 2.217)
C9: at (-0.253, 1.165, -2.363)
C10: at (-2.184, 2.566, -2.919)
C11: at (0.374, 0.256, -1.522)
H12: at (1.359, -0.115, -1.774)
N13: at (2.218, -2.638, -0.565)
C14: at (-2.179, 1.179, -0.900)
C15: at (-0.266, -0.194, -0.371)
H16: at (1.873, 0.278, 1.343)
C17: at (-1.544, 0.273, -0.067)
H18: at (-0.345, -1.797, 1.036)
H19: at (0.240, 1.514, -3.257)
C20: at (-1.530, 1.629, -2.051)
H21: at (2.446, -1.920, 2.441)
C22: at (1.400, -1.991, -0.065)
H23: at (-2.049, -0.079, 0.823)

SMILES: N#Cc1ccc([C@@H](C#N)CC(F)F)cc1


H1: at (1.722, 0.341, -1.034)
H2: at (-0.764, -1.700, -0.410)
H3: at (1.145, 1.016, 1.471)
H4: at (2.117, -0.422, 1.454)
B5: at (0.918, -0.181, -0.323)
C6: at (-1.070, 1.419, -1.632)
C7: at (-0.320, -0.882, -0.969)
C8: at (1.106, -0.050, 1.228)
H9: at (0.257, -0.591, 3.021)
H10: at (-0.472, 1.381, -2.532)
C11: at (-1.142, 0.373, -0.801)
H12: at (-1.626, 2.327, -1.440)
H13: at (-0.001, -1.664, 1.837)
H14: at (-0.205, -1.146, -2.017)
N15: at (0.051, -0.674, 2.034)
H16: at (-1.715, 0.450, 0.114)

SMILES: C=CCBCN